**Calculated electron affinities of radicals (isolated molecules, 298.15 K, machine-learned potential, ±0.5 kcal/mol)**

{"radical": "FC(F)(F)C1CCN([S])C1", "anion": "FC(F)(F)C1CCN([S-])C1", "electron_affinity_kcal_per_mol": 36.8}
{"radical": "FC(F)(F)C1CC[N]C1", "anion": "FC(F)(F)C1CC[N-]C1", "electron_affinity_kcal_per_mol": 24.8}
{"radical": "FC(F)(F)N1CCC([S])C1", "anion": "FC(F)(F)N1CCC([S-])C1", "electron_affinity_kcal_per_mol": 59.1}
{"radical": "FC1CCN([S])C1", "anion": "FC1CCN([S-])C1", "electron_affinity_kcal_per_mol": 32.8}